Calculated forces (±0.009 eV/Å), one bond to hydrogen stretched or pressed. Atoms in the order of the SMILES, hydrogens last

molecule,bond,relaxed length (Å),length (Å),"force on H, away from its neighbour (eV/Å)",energy above the relaxed shape (eV)
C/C(=C\c1ccc([N+](=O)[O-])cc1)OC(F)(F)F,C1–H20,1.09,1.30,-3.98,0.53
C/N=C(\S)CS(C)(=O)=O,C5–H14,1.08,1.42,-4.52,1.00
CC(C)(C)/C(=C/C(F)F)C1CC1,C3–H17,1.09,1.31,-3.91,0.52
C[C@@H](CBr)C(=O)N=[N+]=[N-],C2–H13,1.09,1.32,-3.75,0.51
NCC(=O)CCCl,N1–H9,1.01,1.21,-4.76,0.60
C=C(C)CO[SiH2]C,C1–H9,1.08,0.99,3.91,0.16
CC(=O)N[C@@H]1NC(=O)[C@H]1[Si](C)(C)C,C12–H24,1.09,1.00,3.69,0.15